Calculated conformers (gas phase, atoms numbered as in the SMILES, hydrogens last, machine-learned potential, ±0.1 kcal/mol)

COc1nccn1/C=C\[C@@]1(C(C)(C)C)CCSCS1:

conformer	shape	energy above the lowest (kcal/mol)
1	C1-O2-C3-N4 -1°; C6-N7-C8-C9 63°; C8-C9-C10-C11 -109°; C9-C10-C11-C12 -177°; C9 on C10 axial; C11 on C10 equatorial	0.00
2	C1-O2-C3-N4 9°; C6-N7-C8-C9 -88°; C8-C9-C10-C11 116°; C9-C10-C11-C12 -58°	3.59
3	C1-O2-C3-N4 1°; C6-N7-C8-C9 -105°; C8-C9-C10-C11 -127°; C9-C10-C11-C12 178°	3.74
4	C1-O2-C3-N4 -5°; C6-N7-C8-C9 104°; C8-C9-C10-C11 127°; C9-C10-C11-C12 64°	5.01
5	C1-O2-C3-N4 1°; C6-N7-C8-C9 45°; C8-C9-C10-C11 138°; C9-C10-C11-C12 67°	6.23

C[C@@H](CB(O)O)n1cnnc1OCc1ccnnc1:

conformer	shape	energy above the lowest (kcal/mol)
1	C1-C2-C3-B4 -71°; C2-C3-B4-O5 -16°; C3-B4-O5-H26 -178°; C3-B4-O6-H27 -1°; C1-C2-N7-C8 -85°	0.00
2	C1-C2-C3-B4 65°; C2-C3-B4-O5 170°; C3-B4-O5-H26 -2°; C3-B4-O6-H27 178°; C1-C2-N7-C8 -25°	0.52
3	C1-C2-C3-B4 -180°; C2-C3-B4-O5 36°; C3-B4-O5-H26 -178°; C3-B4-O6-H27 -178°; C1-C2-N7-C8 120°	2.08
4	C1-C2-C3-B4 -69°; C2-C3-B4-O5 -18°; C3-B4-O5-H26 -178°; C3-B4-O6-H27 177°; C1-C2-N7-C8 117°	2.47
5	C1-C2-C3-B4 69°; C2-C3-B4-O5 160°; C3-B4-O5-H26 178°; C3-B4-O6-H27 177°; C1-C2-N7-C8 -27°	2.67

OCCC#CCCO:

conformer	shape	energy above the lowest (kcal/mol)
1	H9-O1-C2-C3 -62°; O1-C2-C3-C4 55°; C5-C6-C7-O8 56°; C6-C7-O8-H18 179°; hydrogen bond O1-H···O8 2.22 Å	0.00
2	H9-O1-C2-C3 -179°; O1-C2-C3-C4 -179°; C5-C6-C7-O8 60°; C6-C7-O8-H18 -55°	0.83
3	H9-O1-C2-C3 -71°; O1-C2-C3-C4 -178°; C5-C6-C7-O8 60°; C6-C7-O8-H18 -56°	0.99
4	H9-O1-C2-C3 69°; O1-C2-C3-C4 179°; C5-C6-C7-O8 -179°; C6-C7-O8-H18 -180°	2.20

C[Si](C)(C)CC(=O)[C@@H](O)Cl:

conformer	shape	energy above the lowest (kcal/mol)
1	C1-Si2-C5-C6 -66°; Si2-C5-C6-O7 82°; C5-C6-C8-O9 163°; C6-C8-O9-H23 22°; hydrogen bond O9-H···O7 2.01 Å	0.00
2	C1-Si2-C5-C6 64°; Si2-C5-C6-O7 -56°; C5-C6-C8-O9 170°; C6-C8-O9-H23 19°; hydrogen bond O9-H···O7 2.00 Å	0.97
3	C1-Si2-C5-C6 -173°; Si2-C5-C6-O7 -71°; C5-C6-C8-O9 -40°; C6-C8-O9-H23 -177°	4.50
4	C1-Si2-C5-C6 -62°; Si2-C5-C6-O7 -70°; C5-C6-C8-O9 -50°; C6-C8-O9-H23 59°	5.50

NN[C@@]1(C(O)(F)F)C[C@@H](O)S[C@@H]1/C=N\O:

conformer	shape	energy above the lowest (kcal/mol)
1	H16-N1-N2-C3 38°; N1-N2-C3-C4 -68°; N2-C3-C4-O5 -60°; C3-C4-O5-H19 -178°; C8-C9-O10-H23 70°	0.00
2	H16-N1-N2-C3 -158°; N1-N2-C3-C4 -69°; N2-C3-C4-O5 57°; C3-C4-O5-H19 176°; C8-C9-O10-H23 60°	1.77
3	H16-N1-N2-C3 100°; N1-N2-C3-C4 88°; N2-C3-C4-O5 40°; C3-C4-O5-H19 -27°; C8-C9-O10-H23 175°; hydrogen bond N2-H···O10 2.12 Å	2.78
4	H16-N1-N2-C3 92°; N1-N2-C3-C4 70°; N2-C3-C4-O5 -66°; C3-C4-O5-H19 33°; C8-C9-O10-H23 -76°; hydrogen bond N2-H···O10 2.20 Å	3.42
5	H16-N1-N2-C3 38°; N1-N2-C3-C4 -70°; N2-C3-C4-O5 -62°; C3-C4-O5-H19 180°; C8-C9-O10-H23 74°	4.32

CS(=O)(=O)[C@@H](O)/C=C\CO:

conformer	shape	energy above the lowest (kcal/mol)
1	C1-S2-C5-O6 53°; S2-C5-O6-H15 78°; S2-C5-C7-C8 -87°; C7-C8-C9-O10 9°; C8-C9-O10-H20 63°; hydrogen bond O6-H···O10 1.72 Å; hydrogen bond O10-H···O4 1.85 Å	0.00
2	C1-S2-C5-O6 -70°; S2-C5-O6-H15 -52°; S2-C5-C7-C8 83°; C7-C8-C9-O10 -104°; C8-C9-O10-H20 72°; hydrogen bond O10-H···O3 2.01 Å	2.92
3	C1-S2-C5-O6 178°; S2-C5-O6-H15 78°; S2-C5-C7-C8 -83°; C7-C8-C9-O10 4°; C8-C9-O10-H20 66°; hydrogen bond O6-H···O10 1.74 Å; hydrogen bond O10-H···O3 1.82 Å	3.98
4	C1-S2-C5-O6 -81°; S2-C5-O6-H15 -41°; S2-C5-C7-C8 -104°; C7-C8-C9-O10 32°; C8-C9-O10-H20 -63°; hydrogen bond O6-H···O3 2.17 Å; hydrogen bond O10-H···O6 1.82 Å	5.70